**Computed bond strengths (gas phase, 298.15 K, some bonds left out, ±0.02 eV)**

Fc1ccccn1:

bond  radicals formed    bond dissociation enthalpy (eV)
C-H   Fc1ccc[c]n1 + [H]  4.716
C-H   Fc1c[c]ccn1 + [H]  4.895
C-H   Fc1cc[c]cn1 + [H]  4.976
C-H   Fc1[c]cccn1 + [H]  4.986
C-F   [F] + [c]1ccccn1   5.479

C=CC(O)C(=O)OCO:

bond  radicals formed            bond dissociation enthalpy (eV)
C-H   C=C[C](O)C(=O)OCO + [H]    3.137
C-C   C=C[CH]O + O=[C]OCO        3.255
C-O   C=C[CH]C(=O)OCO + [OH]     3.323
C-C   [CH]=C + O=C([CH]O)OCO     3.700
C-O   C=CC(O)C([O])=O + [CH2]O   4.156
C-H   C=CC(O)C(=O)O[CH]O + [H]   4.277
C-O   [CH2]OC(=O)C(O)C=C + [OH]  4.375
O-H   C=CC(O)C(=O)OC[O] + [H]    4.680
C-H   C=[C]C(O)C(=O)OCO + [H]    4.797
O-H   C=CC([O])C(=O)OCO + [H]    4.817
C-H   [CH]=CC(O)C(=O)OCO + [H]   4.861

CC(=O)N(C)Cc1ccncc1:

bond  radicals formed                bond dissociation enthalpy (eV)
C-N   C[N]C(C)=O + [CH2]c1ccncc1     3.401
C-H   CC(=O)N(C)[CH]c1ccncc1 + [H]   3.736
C-C   [CH3] + CN([C]=O)Cc1ccncc1     3.754
C-N   CC(=O)[N]Cc1ccncc1 + [CH3]     3.909
C-N   C[C]=O + C[N]Cc1ccncc1         3.934
C-H   [CH2]N(Cc1ccncc1)C(C)=O + [H]  4.010
C-C   [CH2]N(C)C(C)=O + [c]1ccncc1   4.095
C-H   [CH2]C(=O)N(C)Cc1ccncc1 + [H]  4.294
C-H   CC(=O)N(C)Cc1c[c]ncc1 + [H]    4.639
C-H   CC(=O)N(C)Cc1[c]cncc1 + [H]    4.898

FCC=Cc1cccc(CF)c1:

bond  radicals formed              bond dissociation enthalpy (eV)
C-H   F[CH]C=Cc1cccc(CF)c1 + [H]   3.455
C-H   F[CH]c1cccc(C=CCF)c1 + [H]   3.788
C-F   [F] + [CH2]C=Cc1cccc(CF)c1   4.022
C-F   [CH2]c1cccc(C=CCF)c1 + [F]   4.377
C-C   [CH2]F + [CH]=Cc1cccc(CF)c1  4.435
C-C   FCC=Cc1c[c]ccc1 + [CH2]F     4.484
C-H   FCC=[C]c1cccc(CF)c1 + [H]    4.523
C-H   FC[C]=Cc1cccc(CF)c1 + [H]    4.775
C-H   FCC=Cc1[c]c(CF)ccc1 + [H]    4.870
C-H   FCC=Cc1[c]ccc(CF)c1 + [H]    4.888
C-H   FCC=Cc1c[c]cc(CF)c1 + [H]    4.894
C-H   FCC=Cc1cc[c]c(CF)c1 + [H]    4.899
C-C   [CH]=CCF + FCc1c[c]ccc1      5.080

CN1C(OCC2CCC2)CCC1[Si](C)(C)CC(N)=O:

bond  radicals formed                                bond dissociation enthalpy (eV)
C-N   [CH3] + C[Si](C)(CC(N)=O)C1CCC(OCC2CCC2)[N]1   3.284
C-Si  CN1[CH]CCC1OCC1CCC1 + C[Si](C)CC(N)=O          3.609
C-H   CN1[C]([Si](C)(C)CC(N)=O)CCC1OCC1CCC1 + [H]    3.638
C-O   CN1[CH]CCC1[Si](C)(C)CC(N)=O + [O]CC1CCC1      3.665
C-O   CN1C([O])CCC1[Si](C)(C)CC(N)=O + [CH2]C1CCC1   3.719
C-C   [CH2]OC1CCC([Si](C)(C)CC(N)=O)N1C + [CH]1CCC1  3.916
C-C   [CH2][Si](C)(C)C1CCC(OCC2CCC2)N1C + N[C]=O     3.931
C-Si  CN1C(OCC2CCC2)CCC1[Si](C)CC(N)=O + [CH3]       4.010
C-Si  CN1C(OCC2CCC2)CCC1[Si](C)C + [CH2]C(N)=O       4.060
C-H   [CH2]N1C(OCC2CCC2)CCC1[Si](C)(C)CC(N)=O + [H]  4.062
C-H   CN1[C](OCC2CCC2)CCC1[Si](C)(C)CC(N)=O + [H]    4.101
C-H   CN1C(O[CH]C2CCC2)CCC1[Si](C)(C)CC(N)=O + [H]   4.122
C-H   CN1C(OCC2CCC2)CCC1[Si](C)(C)[CH]C(N)=O + [H]   4.224
C-H   CN1C(OCC2CCC2)C[CH]C1[Si](C)(C)CC(N)=O + [H]   4.251
C-H   CN1C(OC[C]2CCC2)CCC1[Si](C)(C)CC(N)=O + [H]    4.306
C-H   CN1C(OCC2C[CH]C2)CCC1[Si](C)(C)CC(N)=O + [H]   4.315
C-N   CN1C(OCC2CCC2)CCC1[Si](C)(C)C[C]=O + [NH2]     4.343
C-H   CN1C(OCC2[CH]CC2)CCC1[Si](C)(C)CC(N)=O + [H]   4.350
C-H   CN1C(OCC2CCC2)[CH]CC1[Si](C)(C)CC(N)=O + [H]   4.357
C-H   [CH2][Si](C)(CC(N)=O)C1CCC(OCC2CCC2)N1C + [H]  4.405
N-H   CN1C(OCC2CCC2)CCC1[Si](C)(C)CC([NH])=O + [H]   4.900

CC(C)C1CCC(C2CC2)C1:

bond  radicals formed                bond dissociation enthalpy (eV)
C-C   C[CH]C + [CH]1CCC(C2CC2)C1     3.669
C-C   [CH3] + C[CH]C1CCC(C2CC2)C1    3.839
C-H   CC(C)C1CC[C](C2CC2)C1 + [H]    4.036
C-C   CC(C)C1C[CH]CC1 + [CH]1CC1     4.128
C-H   CC(C)[C]1CCC(C2CC2)C1 + [H]    4.135
C-H   CC(C)C1C[CH]C(C2CC2)C1 + [H]   4.181
C-H   CC(C)C1[CH]CC(C2CC2)C1 + [H]   4.185
C-H   CC(C)C1[CH]C(C2CC2)CC1 + [H]   4.226
C-H   C[C](C)C1CCC(C2CC2)C1 + [H]    4.228
C-H   [CH2]C(C)C1CCC(C2CC2)C1 + [H]  4.414
C-H   CC(C)C1CCC([C]2CC2)C1 + [H]    4.612
C-H   CC(C)C1CCC(C2[CH]C2)C1 + [H]   4.719

Nc1ccc(-c2ccc[nH]2)cc1:

bond  radicals formed                  bond dissociation enthalpy (eV)
N-H   Nc1ccc(C2=CC=C[N]2)cc1 + [H]     3.718
N-H   [NH]c1ccc(-c2ccc[nH]2)cc1 + [H]  3.807
C-N   [NH2] + [c]1ccc(-c2ccc[nH]2)cc1  4.519
C-H   Nc1c[c]c(-c2ccc[nH]2)cc1 + [H]   4.831
C-H   Nc1[c]cc(-c2ccc[nH]2)cc1 + [H]   4.905
C-H   Nc1ccc(-c2[c]cc[nH]2)cc1 + [H]   5.165
C-H   Nc1ccc(-c2c[c]c[nH]2)cc1 + [H]   5.170
C-H   Nc1ccc(-c2cc[c][nH]2)cc1 + [H]   5.189
C-C   Nc1cc[c]cc1 + [c]1ccc[nH]1       5.510

c1coc(C2CC2)n1:

bond  radicals formed         bond dissociation enthalpy (eV)
C-H   c1coc([C]2CC2)n1 + [H]  4.364
C-H   [CH]1CC1c1ncco1 + [H]   4.742
C-H   [c]1coc(C2CC2)n1 + [H]  5.150
C-H   [c]1cnc(C2CC2)o1 + [H]  5.262
C-C   [c]1ncco1 + [CH]1CC1    5.329